# Proton affinities (computed, gas phase, 298.15 K, machine-learned potential, ±0.4 kcal/mol)

## C[Si](C)(C)CP

ion formed: atom, proton affinity (kcal/mol)
- C[Si](C)(C)C[PH3+]: P, 214.0

## CC(N=[N+]=[N-])S(C)(=O)=O

- CC(N=[N+]=[N-])S(C)(=O)=[OH+]: O, 189.5

## CCC1=NNCC1

- CCC1=[NH+]NCC1: N, 221.1
- CCC1=N[NH2+]CC1: N, 220.1

## OC1CNCOC1

- OC1C[NH2+]COC1: N, 220.2

## C=CNC(C=C)B(O)O

- C=C[NH2+]C(C=C)B(O)O: N, 219.3
- C=CNC(C=C)B(O)[OH2+]: O, 182.1